Geometry of C[Si](C)(C)[C@@H]1CCS[C@H](S(=O)(=O)c2cc(S)cc3ncnnc23)C1, C15H21N3O2S3Si, calculated (isolated molecules, Å, at the energy minimum)

Rotational constants (GHz): 0.355, 0.096, 0.088

45
C[Si](C)(C)[C@@H]1CCS[C@H](S(=O)(=O)c2cc(S)cc3ncnnc23)C1 C15H21N3O2S3Si
S -0.0019 -6.6741 -1.6821
N -1.7236 -0.6970 -4.0105
C -2.3596 -1.7170 -4.6452
H 2.9847 4.4388 1.7424
C 0.4635 -3.9570 -1.4226
C -1.2407 1.3173 1.9067
O 2.0897 -0.7619 -1.8861
H -0.3838 2.3735 0.2509
H -2.9497 -0.0013 1.6712
H 2.0129 3.0748 4.3870
H 2.2401 3.9627 0.2178
H 1.7275 1.1193 0.0863
C 0.1376 -0.2736 -0.2309
C 1.4123 2.3726 3.8066
C 0.8949 0.7074 0.6609
H -1.0586 4.3546 2.9811
H 0.8885 -6.4550 -0.7099
C 2.4774 3.6217 1.2269
H -1.8727 2.1575 2.2080
S 1.2950 -1.4480 -0.9144
N -0.8600 -0.9928 -3.0807
H 1.3102 0.1566 1.5080
H 1.1558 -4.1955 -0.6267
H 2.0003 1.4620 3.6801
H -2.4638 0.8214 0.1852
C 0.2825 -2.6478 -1.7591
H -0.2815 0.2269 -1.1056
C -2.0927 0.3497 1.0970
H -3.0546 -1.4046 -5.4113
C -0.2435 -4.9902 -2.1048
C -0.1536 4.6098 2.4281
H 3.1850 2.7961 1.1422
C -0.6390 -2.2943 -2.7855
C -1.3401 -3.3229 -3.4507
O 1.9320 -2.1514 0.1612
C -0.0198 1.8421 1.1418
N -2.2265 -3.0029 -4.4206
H -0.9166 0.8120 2.8200
S -1.1810 -1.1477 0.6459
H 0.3743 5.3757 2.9986
C -1.1300 -4.6768 -3.1047
H -1.6868 -5.4339 -3.6390
H 0.5321 2.1225 4.4003
H -0.4549 5.0538 1.4781
Si 0.9392 3.1170 2.1585